## Calculated isomers (isolated molecules, 298.15 K, machine-learned potential, ±1 kJ/mol)

### C9H12F4S

| isomer | enthalpy above the lowest of these (kJ/mol) |
| --- | --- |
| FC(F)[C@H]1CC[C@@]2(C(F)F)SCC[C@@H]12 | 2.6 |
| FC(F)[C@H]1CC[C@@]2(C(F)F)SCC[C@H]12 | 45.3 |
| FC(F)[C@H]1CC[C@]2(C(F)F)SCC[C@H]12 | 0.0 |
| FC(F)[C@H]1CC[C@]2(C(F)F)SCC[C@@H]12 | 57.9 |

### C5H9NSi

| isomer | enthalpy above the lowest of these (kJ/mol) |
| --- | --- |
| C=CC[SiH2]CC#N | 18.7 |
| C=C[SiH2]CCC#N | 40.2 |
| C=C(C)C[SiH2]C#N | 0.0 |

### C12H20

| isomer | enthalpy above the lowest of these (kJ/mol) |
| --- | --- |
| C=CC[C@H]1CCC=C[C@@H]1C(C)C | 0.0 |
| C=CC[C@H]1CCC=C[C@H]1C(C)C | 2.8 |